## Conformers, computed (gas phase, atoms numbered as in the SMILES, hydrogens last, from a machine-learned potential, ±0.4 kJ/mol)

### CN(C)[C@@H]1O[C@H](NN)SC[C@H]1S(=O)(=O)c1cccc2oncc12

conformer,shape,ΔE (kJ/mol)
1,C1-N2-C4-O5 -75°; O5-C6-N7-N8 -52°; C6-N7-N8-H33 29°; C10-C11-S12-O13 -49°; C11-S12-C15-C16 -107°; N2 on C4 equatorial; N7 on C6 equatorial; S12 on C11 equatorial,0.00
2,C1-N2-C4-O5 -69°; O5-C6-N7-N8 -62°; C6-N7-N8-H33 81°; C10-C11-S12-O13 -159°; C11-S12-C15-C16 -82°; N2 on C4 equatorial; N7 on C6 equatorial; S12 on C11 equatorial,8.59
3,C1-N2-C4-O5 -71°; O5-C6-N7-N8 176°; C6-N7-N8-H33 -86°; C10-C11-S12-O13 70°; C11-S12-C15-C16 102°; N2 on C4 equatorial; N7 on C6 equatorial; S12 on C11 equatorial,18.30
4,C1-N2-C4-O5 -68°; O5-C6-N7-N8 -176°; C6-N7-N8-H33 -82°; C10-C11-S12-O13 -21°; C11-S12-C15-C16 92°,21.43
5,C1-N2-C4-O5 67°; O5-C6-N7-N8 59°; C6-N7-N8-H33 -33°; C10-C11-S12-O13 91°; C11-S12-C15-C16 80°,25.81

### CN(C)[C@@H]1O[C@@](O)(Br)[C@@H](Cl)N1C#Cc1nccnn1

conformer,shape,ΔE (kJ/mol)
1,C1-N2-C4-O5 -77°; O5-C6-O7-H27 58°,0.00
2,C1-N2-C4-O5 -79°; O5-C6-O7-H27 69°,2.54
3,C1-N2-C4-O5 66°; O5-C6-O7-H27 67°,4.88

### CN(C)[C@@H]1O[C@](O)(Br)[C@@H](Cl)N1C#Cc1nccnn1

conformer,shape,ΔE (kJ/mol)
1,C1-N2-C4-O5 56°; O5-C6-O7-H27 69°,0.00
2,C1-N2-C4-O5 56°; O5-C6-O7-H27 70°,0.27
3,C1-N2-C4-O5 57°; O5-C6-O7-H27 -58°,1.72
4,C1-N2-C4-O5 -151°; O5-C6-O7-H27 -58°,5.51
5,C1-N2-C4-O5 -66°; O5-C6-O7-H27 -71°,23.55